Electron affinities of radicals, calculated (gas phase, 298.15 K, ±0.5 kcal/mol)

| radical | anion | electron affinity (kcal/mol) |
| --- | --- | --- |
| [C]#CN1CCOC([N+](=O)[O-])C1 | [C-]#CN1CCOC([N+](=O)[O-])C1 | 59.7 |
| [CH2]S(=O)(=O)c1cccc(O)c1S | [CH2-]S(=O)(=O)c1cccc(O)c1S | 62.3 |
| CS(=O)(=O)c1cccc([O])c1S | CS(=O)(=O)c1cccc([O-])c1S | 70.6 |
| CS(=O)(=O)c1cccc(O)c1[S] | CS(=O)(=O)c1cccc(O)c1[S-] | 75.2 |